Computed forces (±0.00018 hartree/bohr), one bond to hydrogen stretched or pressed. Atoms in the order of the SMILES, hydrogens last

molecule,bond,relaxed length (bohr),length (bohr),"force on H, away from its neighbour (hartree/bohr)",energy above the relaxed shape (hartree)
OC/C(O)=N\O,C2–H8,2.053,1.889,0.0734,0.0055
C=COCC(=C)O,C6–H14,2.039,2.652,-0.0953,0.0393